# Computed conformers (isolated molecules, atoms numbered as in the SMILES, hydrogens last, from a machine-learned potential, ±0.1 kcal/mol)

## FC(F)c1cc(/C=C\[C@H]2CCCNC2)cs1

conformer,shape,energy above the lowest (kcal/mol)
1,F1-C2-C4-C5 -123°; C5-C6-C7-C8 -26°; C7-C8-C9-C10 102°; C8 on C9 equatorial,0.00
2,F1-C2-C4-C5 -136°; C5-C6-C7-C8 -158°; C7-C8-C9-C10 143°; C8 on C9 equatorial,0.16
3,F1-C2-C4-C5 -136°; C5-C6-C7-C8 -29°; C7-C8-C9-C10 102°; C8 on C9 equatorial,0.48
4,F1-C2-C4-C5 14°; C5-C6-C7-C8 14°; C7-C8-C9-C10 150°; C8 on C9 equatorial,0.48
5,F1-C2-C4-C5 125°; C5-C6-C7-C8 154°; C7-C8-C9-C10 99°; C8 on C9 equatorial,0.49

## FC(F)c1cc(/C=C/c2nnn[nH]2)ccn1

conformer,shape,energy above the lowest (kcal/mol)
1,F1-C2-C4-C5 -51°; C5-C6-C7-C8 9°; C7-C8-C9-N10 0°,0.00
2,F1-C2-C4-C5 -73°; C5-C6-C7-C8 169°; C7-C8-C9-N10 0°,0.47
3,F1-C2-C4-C5 -51°; C5-C6-C7-C8 -176°; C7-C8-C9-N10 -179°,0.63
4,F1-C2-C4-C5 -59°; C5-C6-C7-C8 15°; C7-C8-C9-N10 -171°,1.03

## FC(F)c1cc(/C=N/c2ccccc2)ncn1

conformer,shape,energy above the lowest (kcal/mol)
1,F1-C2-C4-C5 -94°; C5-C6-C7-N8 0°; C7-N8-C9-C10 -38°,0.00
2,F1-C2-C4-C5 -83°; C5-C6-C7-N8 1°; C7-N8-C9-C10 -142°,0.01
3,F1-C2-C4-C5 -65°; C5-C6-C7-N8 -1°; C7-N8-C9-C10 -143°,0.05
4,F1-C2-C4-C5 -62°; C5-C6-C7-N8 -179°; C7-N8-C9-C10 -141°,4.44

## FC(F)c1cc(CSc2ccccc2)no1

conformer,shape,energy above the lowest (kcal/mol)
1,F1-C2-C4-C5 13°; C5-C6-C7-S8 60°; C6-C7-S8-C9 58°; C7-S8-C9-C10 -100°,0.00
2,F1-C2-C4-C5 11°; C5-C6-C7-S8 -51°; C6-C7-S8-C9 -56°; C7-S8-C9-C10 149°,0.09
3,F1-C2-C4-C5 12°; C5-C6-C7-S8 -54°; C6-C7-S8-C9 -53°; C7-S8-C9-C10 128°,0.20
4,F1-C2-C4-C5 -105°; C5-C6-C7-S8 51°; C6-C7-S8-C9 52°; C7-S8-C9-C10 -142°,0.28
5,F1-C2-C4-C5 -9°; C5-C6-C7-S8 73°; C6-C7-S8-C9 -66°; C7-S8-C9-C10 -67°,0.37

## FC(F)c1cc(Cc2nccnn2)sn1

conformer,shape,energy above the lowest (kcal/mol)
1,F1-C2-C4-C5 60°; C5-C6-C7-C8 -119°; C6-C7-C8-N9 -65°,0.00
2,F1-C2-C4-C5 59°; C5-C6-C7-C8 -94°; C6-C7-C8-N9 -73°,0.23
3,F1-C2-C4-C5 57°; C5-C6-C7-C8 79°; C6-C7-C8-N9 -74°,0.31
4,F1-C2-C4-C5 57°; C5-C6-C7-C8 90°; C6-C7-C8-N9 -83°,0.32
5,F1-C2-C4-C5 -62°; C5-C6-C7-C8 75°; C6-C7-C8-N9 81°,0.37

## FC(F)c1cc(Cl)cc(/N=C/[C@]23CC[C@@H]2[C@H]2SCO[C@@H]2C3)c1

conformer,shape,energy above the lowest (kcal/mol)
1,F1-C2-C4-C5 33°; C8-C9-N10-C11 -134°; N10-C11-C12-C13 -137°,0.00
2,F1-C2-C4-C5 -147°; C8-C9-N10-C11 49°; N10-C11-C12-C13 -135°,0.13
3,F1-C2-C4-C5 -163°; C8-C9-N10-C11 -48°; N10-C11-C12-C13 -5°,0.61
4,F1-C2-C4-C5 -29°; C8-C9-N10-C11 -135°; N10-C11-C12-C13 -6°,0.71
5,F1-C2-C4-C5 -160°; C8-C9-N10-C11 -48°; N10-C11-C12-C13 92°,1.58